# Computed dissociation curves (isolated molecules, molecules kept rigid in the shapes that they have in contact, zero with the same shapes far apart, from a machine-learned potential, ±0.4 kJ/mol)

## CN(C)C and C1CCOC1, C···C

distance (Å): interaction energy (kJ/mol)
- 3.20: -8.1
- 3.40: -15.3
- 3.60: -17.0
- 3.80: -16.1
- 4.00: -14.1
- 4.30: -10.7
- 4.60: -7.8
- 5.10: -4.5
- 5.60: -2.6
- 6.60: -0.9
- 7.60: -0.4
- 9.60: -0.1

## C/[N+]([O-])=C/CN and O=c1cc[nH]c(=O)[nH]1, O···H

- 1.34: -24.8
- 1.54: -57.5
- 1.74: -64.5
- 1.94: -60.8
- 2.14: -53.3
- 2.44: -41.5
- 2.74: -31.7
- 3.24: -20.5
- 3.74: -13.8
- 4.74: -7.0
- 5.74: -4.0
- 7.74: -1.8

## C[C@@H](CN)CCl and c1cnc[nH]1, N···H

- 1.61: -18.7
- 1.81: -34.8
- 2.01: -38.4
- 2.21: -36.4
- 2.41: -32.2
- 2.71: -25.3
- 3.01: -19.4
- 3.51: -12.5
- 4.01: -8.4
- 5.01: -4.3
- 6.01: -2.5
- 8.01: -1.2

## N[C@@H]1CCCO1 and c1ccccc1, N···C

- 3.27: -8.1
- 3.47: -15.7
- 3.67: -17.4
- 3.87: -16.5
- 4.07: -14.5
- 4.37: -11.3
- 4.67: -8.5
- 5.17: -5.2
- 5.67: -3.3
- 6.67: -1.4
- 7.67: -0.7
- 9.67: -0.3

## FC(F)[P@@H]CS and F, S···H

- 1.84: -8.9
- 2.04: -22.8
- 2.24: -25.8
- 2.44: -24.2
- 2.64: -20.9
- 2.94: -15.5
- 3.24: -11.1
- 3.74: -6.1
- 4.24: -3.4
- 5.24: -1.1
- 6.24: -0.3
- 8.24: 0.0

## OCCS and C=C, C···C

- 3.20: -3.5
- 3.40: -8.7
- 3.60: -9.8
- 3.80: -9.2
- 4.00: -8.0
- 4.30: -6.0
- 4.60: -4.4
- 5.10: -2.6
- 5.60: -1.6
- 6.60: -0.6
- 7.60: -0.3
- 9.60: -0.1